Reaction energies (calculated, isolated molecules, 298.15 K, ±0.03 eV):

| reaction | type | heat of reaction (eV) |
| --- | --- | --- |
| OC1C2CCCC12 -> O=C1C2CCCC12 + [H][H] (hydrogen) | loss of hydrogen from the alcohol | 1.197 |
| OC1C2CCCC12 + ClCl (chlorine) -> OC1C2CCCC12Cl + Cl (hydrogen chloride) | chlorination of a saturated carbon | -1.305 |
| [O-][O+]=Cc1cccs1 + O[N+](=O)[O-] (nitric acid) -> O=[N+]([O-])c1csc(C=[O+][O-])c1 + O (water) | nitration of the aromatic ring with nitric acid | -1.180 |
| [O-][O+]=Cc1cccs1 + O[N+](=O)[O-] (nitric acid) -> O=[N+]([O-])c1ccc(C=[O+][O-])s1 + O (water) | nitration of the aromatic ring with nitric acid | -1.064 |
| c1cc2c(o1)CCCC2 + O[N+](=O)[O-] (nitric acid) -> O=[N+]([O-])c1cc2c(o1)CCCC2 + O (water) | nitration of the aromatic ring with nitric acid | -1.176 |
| c1cc2c(o1)CCCC2 + ClCl (chlorine) -> Clc1cc2c(o1)CCCC2 + Cl (hydrogen chloride) | chlorination of the aromatic ring | -1.169 |
| NCN1CCC(F)C1 + ClCl (chlorine) -> NCN1CCC(F)(Cl)C1 + Cl (hydrogen chloride) | chlorination of a saturated carbon | -1.344 |
| NCN1CCC(F)C1 + ClCl (chlorine) -> NCN1CC(F)C(Cl)C1 + Cl (hydrogen chloride) | chlorination of a saturated carbon | -1.246 |